**Isomers of C11H11NO2 (computed, gas phase, 298.15 K, from a machine-learned potential, ±0.6 kcal/mol)**

isomer: enthalpy above the lowest of these (kcal/mol)
C=C(/C=C/c1ccncc1)OC(C)=O: 0.0
COC(=O)C1=C[C@H]1c1ccc(N)cc1: 32.8